**Conformers (calculated, isolated molecules, atoms numbered as in the SMILES, hydrogens last, from a machine-learned potential, ±0.004 eV)**

CO[C@](O)(CO)[C@@H](C)c1nccnc1/C=C/n1ccnn1

{"conformer": "1", "shape": "C1-O2-C3-O4 51°; O2-C3-O4-H25 79°; O2-C3-C5-O6 -52°; C3-C5-O6-H28 46°; O2-C3-C7-C8 -177°; hydrogen bond O4-H···N10 1.95 Å; hydrogen bond O6-H···O2 2.27 Å", "relative_energy_ev": 0.000}
{"conformer": "2", "shape": "C1-O2-C3-O4 62°; O2-C3-O4-H25 71°; O2-C3-C5-O6 83°; C3-C5-O6-H28 42°; O2-C3-C7-C8 -170°; hydrogen bond O4-H···N10 1.97 Å; hydrogen bond O6-H···O4 2.09 Å", "relative_energy_ev": 0.074}
{"conformer": "3", "shape": "C1-O2-C3-O4 69°; O2-C3-O4-H25 46°; O2-C3-C5-O6 -64°; C3-C5-O6-H28 -76°; O2-C3-C7-C8 44°; hydrogen bond O6-H···N10 2.08 Å", "relative_energy_ev": 0.186}
{"conformer": "4", "shape": "C1-O2-C3-O4 -17°; O2-C3-O4-H25 95°; O2-C3-C5-O6 53°; C3-C5-O6-H28 -48°; O2-C3-C7-C8 175°; hydrogen bond O4-H···N10 2.03 Å; hydrogen bond O6-H···O2 2.18 Å", "relative_energy_ev": 0.206}
{"conformer": "5", "shape": "C1-O2-C3-O4 166°; O2-C3-O4-H25 67°; O2-C3-C5-O6 51°; C3-C5-O6-H28 41°; O2-C3-C7-C8 -169°; hydrogen bond O4-H···N10 1.97 Å", "relative_energy_ev": 0.214}

CO[C@](O)(CO)[C@@H](C)c1nccnc1/C=C\n1ccnn1

{"conformer": "1", "shape": "C1-O2-C3-O4 60°; O2-C3-O4-H25 75°; O2-C3-C5-O6 82°; C3-C5-O6-H28 43°; O2-C3-C7-C8 -174°; hydrogen bond O4-H···N10 1.96 Å; hydrogen bond O6-H···O4 2.10 Å", "relative_energy_ev": 0.000}
{"conformer": "2", "shape": "C1-O2-C3-O4 63°; O2-C3-O4-H25 82°; O2-C3-C5-O6 -52°; C3-C5-O6-H28 -73°; O2-C3-C7-C8 -178°; hydrogen bond O4-H···N10 2.03 Å", "relative_energy_ev": 0.042}
{"conformer": "3", "shape": "C1-O2-C3-O4 -63°; O2-C3-O4-H25 -64°; O2-C3-C5-O6 -48°; C3-C5-O6-H28 45°; O2-C3-C7-C8 59°; hydrogen bond O6-H···O2 2.16 Å", "relative_energy_ev": 0.128}
{"conformer": "4", "shape": "C1-O2-C3-O4 43°; O2-C3-O4-H25 -139°; O2-C3-C5-O6 158°; C3-C5-O6-H28 70°; O2-C3-C7-C8 64°; hydrogen bond O4-H···O6 2.06 Å; hydrogen bond O6-H···N10 1.91 Å", "relative_energy_ev": 0.145}
{"conformer": "5", "shape": "C1-O2-C3-O4 -61°; O2-C3-O4-H25 -45°; O2-C3-C5-O6 174°; C3-C5-O6-H28 -49°; O2-C3-C7-C8 -73°", "relative_energy_ev": 0.182}

COC(O)(O)CC[P@](C)n1nnc(NO)n1

{"conformer": "1", "shape": "C1-O2-C3-O4 -57°; O2-C3-O4-H20 -69°; O2-C3-O5-H21 -40°; O2-C3-C6-C7 67°; C3-C6-C7-P8 -76°; hydrogen bond O5-H···N16 2.09 Å", "relative_energy_ev": 0.000}
{"conformer": "2", "shape": "C1-O2-C3-O4 -55°; O2-C3-O4-H20 114°; O2-C3-O5-H21 56°; O2-C3-C6-C7 174°; C3-C6-C7-P8 145°; hydrogen bond O4-H···N16 1.96 Å", "relative_energy_ev": 0.043}
{"conformer": "3", "shape": "C1-O2-C3-O4 -46°; O2-C3-O4-H20 -166°; O2-C3-O5-H21 51°; O2-C3-C6-C7 -175°; C3-C6-C7-P8 -72°; hydrogen bond O4-H···N16 1.97 Å", "relative_energy_ev": 0.053}
{"conformer": "4", "shape": "C1-O2-C3-O4 178°; O2-C3-O4-H20 3°; O2-C3-O5-H21 74°; O2-C3-C6-C7 -54°; C3-C6-C7-P8 176°", "relative_energy_ev": 0.066}
{"conformer": "5", "shape": "C1-O2-C3-O4 61°; O2-C3-O4-H20 -124°; O2-C3-O5-H21 -116°; O2-C3-C6-C7 56°; C3-C6-C7-P8 143°; hydrogen bond O5-H···N16 1.96 Å", "relative_energy_ev": 0.078}

CO[C@](O)(OC(N)=O)[C@@](N)(OC)n1cnc(OCP(C)C)c1NN

{"conformer": "1", "shape": "C1-O2-C3-O4 56°; O2-C3-O4-H28 94°; O2-C3-O5-C6 -38°; C3-O5-C6-N7 -178°; O5-C6-N7-H29 -169°; hydrogen bond N10-H···O8 2.06 Å", "relative_energy_ev": 0.000}
{"conformer": "2", "shape": "C1-O2-C3-O4 43°; O2-C3-O4-H28 80°; O2-C3-O5-C6 -12°; C3-O5-C6-N7 -168°; O5-C6-N7-H29 -165°; hydrogen bond O4-H···N10 2.10 Å", "relative_energy_ev": 0.278}

CO[C@](O)(c1cc[nH]c1)[C@H]1CCC[C@@H](N(C)C)CN1

{"conformer": "1", "shape": "C1-O2-C3-O4 57°; O2-C3-O4-H23 146°; O2-C3-C5-C6 -40°; O2-C3-C10-C11 70°; C13-C14-N15-C16 62°; hydrogen bond O4-H···N19 1.99 Å", "relative_energy_ev": 0.000}
{"conformer": "2", "shape": "C1-O2-C3-O4 54°; O2-C3-O4-H23 68°; O2-C3-C5-C6 145°; O2-C3-C10-C11 159°; C13-C14-N15-C16 170°; hydrogen bond O4-H···N19 2.04 Å", "relative_energy_ev": 0.056}
{"conformer": "3", "shape": "C1-O2-C3-O4 -59°; O2-C3-O4-H23 154°; O2-C3-C5-C6 -37°; O2-C3-C10-C11 63°; C13-C14-N15-C16 -77°; hydrogen bond O4-H···N19 2.03 Å", "relative_energy_ev": 0.065}
{"conformer": "4", "shape": "C1-O2-C3-O4 58°; O2-C3-O4-H23 148°; O2-C3-C5-C6 -43°; O2-C3-C10-C11 68°; C13-C14-N15-C16 -173°; hydrogen bond O4-H···N19 2.00 Å", "relative_energy_ev": 0.080}
{"conformer": "5", "shape": "C1-O2-C3-O4 53°; O2-C3-O4-H23 150°; O2-C3-C5-C6 150°; O2-C3-C10-C11 67°; C13-C14-N15-C16 -174°; hydrogen bond O4-H···N19 2.03 Å", "relative_energy_ev": 0.109}

CO[C@](O)(c1cc[nH]c1)[C@@H]1CCC[C@@H](N(C)C)CN1

{"conformer": "1", "shape": "C1-O2-C3-O4 56°; O2-C3-O4-H23 76°; O2-C3-C5-C6 -38°; O2-C3-C10-C11 47°; C13-C14-N15-C16 -44°; hydrogen bond O4-H···N19 1.95 Å", "relative_energy_ev": 0.000}
{"conformer": "2", "shape": "C1-O2-C3-O4 62°; O2-C3-O4-H23 76°; O2-C3-C5-C6 -52°; O2-C3-C10-C11 -50°; C13-C14-N15-C16 66°", "relative_energy_ev": 0.010}
{"conformer": "3", "shape": "C1-O2-C3-O4 66°; O2-C3-O4-H23 60°; O2-C3-C5-C6 -60°; O2-C3-C10-C11 -179°; C13-C14-N15-C16 -77°; hydrogen bond N19-H···O2 2.15 Å", "relative_energy_ev": 0.023}
{"conformer": "4", "shape": "C1-O2-C3-O4 -67°; O2-C3-O4-H23 -64°; O2-C3-C5-C6 151°; O2-C3-C10-C11 178°; C13-C14-N15-C16 -155°", "relative_energy_ev": 0.086}
{"conformer": "5", "shape": "C1-O2-C3-O4 50°; O2-C3-O4-H23 -91°; O2-C3-C5-C6 162°; O2-C3-C10-C11 62°; C13-C14-N15-C16 -77°", "relative_energy_ev": 0.107}